Relaxed molecules, computed positions (Å). Atoms in no particular order

atom	x (Å)	y (Å)	z (Å)
H1	2.603	0.515	0.550
C2	1.912	0.057	1.249
C3	0.136	-2.254	-0.783
O4	1.076	-1.375	-0.377
H5	-2.600	2.425	-0.702
O6	0.138	0.715	-0.183
C7	-1.200	0.976	-0.046
H8	-0.102	-0.763	1.217
H9	-0.892	2.941	-0.799
C10	-1.586	2.116	-0.931
F11	0.718	-3.120	-1.590
H12	-1.525	1.788	-1.966
F13	-0.862	-1.665	-1.440
C14	0.654	-0.373	0.539
O15	-1.923	0.355	0.678
H16	2.372	-0.788	1.747
Br17	1.487	1.368	2.601
F18	-0.404	-2.919	0.238

Bonds of each atom but hydrogen, with their lengths:
C2: H1 1.084, C14 1.507, H16 1.083, Br17 1.931
C3: O4 1.349, F11 1.319, F13 1.332, F18 1.333
O4: C3 1.349, C14 1.422
O6: C7 1.370, C14 1.404
C7: O6 1.370, C10 1.494, O15 1.197
C10: H5 1.084, C7 1.494, H9 1.086, H12 1.087
F11: C3 1.319
F13: C3 1.332
C14: C2 1.507, O4 1.422, O6 1.404, H8 1.088
O15: C7 1.197
Br17: C2 1.931
F18: C3 1.333

Double bond: C7=O15

C14 [C@H]: H8, C2, O4 anticlockwise seen from O6

SMILES: CC(=O)O[C@H](CBr)OC(F)(F)F

Atoms in the order of the SMILES: C10, C7, O15, O6, C14, C2, Br17, O4, C3, F11, F18, F13

atom	x (Å)	y (Å)	z (Å)
H1	0.492	-0.377	-1.002
H2	-2.085	1.135	2.503
C3	-1.610	-1.481	0.412
C4	-0.616	0.832	0.315
C5	-3.108	-2.079	2.207
H6	4.835	-0.102	-1.678
H7	0.875	2.696	-0.868
C8	-2.418	-2.415	1.045
H9	-3.519	-0.524	3.628
H10	1.413	0.681	-3.145
C11	0.312	0.625	-0.628
C12	1.138	1.700	-1.200
H13	1.672	2.483	-3.210
C14	-2.177	0.137	2.093
H15	-0.755	1.842	0.685
C16	2.628	1.484	-1.457
C17	-1.470	-0.189	0.932
C18	1.652	1.589	-2.606
H19	-1.097	-1.755	-0.498
H20	3.221	2.376	-1.293
Si21	3.491	-0.106	-1.063
H22	3.641	-0.293	0.393
C23	-2.986	-0.798	2.728
H24	2.728	-1.245	-1.614
H25	-2.518	-3.407	0.626
H26	-3.737	-2.810	2.696

Bonds of each atom but hydrogen, with their lengths:
C3: C8 1.388, C17 1.400, H19 1.080
C4: C11 1.339, H15 1.085, C17 1.467
C5: C8 1.393, C23 1.388, H26 1.081
C8: C3 1.388, C5 1.393, H25 1.081
C11: H1 1.085, C4 1.339, C12 1.471
C12: H7 1.082, C11 1.471, C16 1.527, C18 1.501
C14: H2 1.083, C17 1.398, C23 1.390
C16: C12 1.527, C18 1.511, H20 1.084, Si21 1.852
C17: C3 1.400, C4 1.467, C14 1.398
C18: H10 1.083, C12 1.501, H13 1.079, C16 1.511
Si21: H6 1.478, C16 1.852, H22 1.476, H24 1.478
C23: C5 1.388, H9 1.081, C14 1.390

Double bond: C4=C11
Aromatic bonds: C3:C8, C3:C17, C5:C8, C5:C23, C14:C17, C14:C23

C11=C4 E: C12 and C17 on opposite sides

SMILES: [SiH3][C@H]1C[C@H]1/C=C/c1ccccc1

Atoms in the order of the SMILES: Si21, C16, C18, C12, C11, C4, C17, C14, C23, C5, C8, C3

atom	x (Å)	y (Å)	z (Å)
H1	-1.673	1.963	-0.177
O2	1.010	-1.886	-2.126
H3	1.850	-0.277	-0.608
H4	1.443	1.269	1.216
C5	-0.095	0.692	-0.986
H6	-0.758	1.707	1.995
H7	0.442	1.611	-1.224
O8	0.301	-1.529	-0.038
C9	0.795	0.392	1.207
O10	-0.126	-3.396	-1.053
H11	-1.211	0.016	1.939
C12	-0.675	0.797	1.404
H13	-2.061	0.255	-0.186
H14	1.162	-0.304	1.957
H15	-0.403	0.242	-1.927
C16	0.851	-0.193	-0.194
C17	-1.257	0.970	-0.020
N18	0.407	-2.330	-1.179

Bonds of each atom but hydrogen, with their lengths:
O2: N18 1.207
C5: H7 1.091, H15 1.088, C16 1.518, C17 1.536
O8: C16 1.453, N18 1.398
C9: H4 1.090, C12 1.537, H14 1.087, C16 1.519
O10: N18 1.198
C12: H6 1.088, C9 1.537, H11 1.088, C17 1.548
C16: H3 1.085, C5 1.518, O8 1.453, C9 1.519
C17: H1 1.088, C5 1.536, C12 1.548, H13 1.089
N18: O2 1.207, O8 1.398, O10 1.198

Double bond: O2=N18

SMILES: O=[N+]([O-])OC1CCCC1

Atoms in the order of the SMILES: O2, N18, O10, O8, C16, C5, C17, C12, C9

atom	x (Å)	y (Å)	z (Å)
H1	-0.425	2.255	-1.443
N2	-0.361	-1.018	1.269
C3	0.478	-0.093	0.533
C4	-0.276	0.611	-0.580
H5	-0.862	-1.576	0.576
H6	1.125	-1.542	-1.184
F7	-1.429	-0.194	1.764
H8	0.906	0.625	1.227
S9	1.849	-1.021	-0.185
O10	-1.073	0.053	-1.285
O11	0.068	1.897	-0.694

Bonds of each atom but hydrogen, with their lengths:
N2: C3 1.450, H5 1.021, F7 1.437
C3: N2 1.450, C4 1.518, H8 1.086, S9 1.805
C4: C3 1.518, O10 1.201, O11 1.336
F7: N2 1.437
S9: C3 1.805, H6 1.339
O10: C4 1.201
O11: H1 0.966, C4 1.336

Double bond: C4=O10

C3 [C@H]: H8, S9, N2 anticlockwise seen from C4

SMILES: O=C(O)[C@H](S)NF

Atoms in the order of the SMILES: O10, C4, O11, C3, S9, N2, F7

atom	x (Å)	y (Å)	z (Å)
C1	3.633	-0.548	-2.420
H2	0.500	-1.101	1.672
C3	-0.026	-0.338	-1.414
H4	1.306	1.647	0.975
N5	-0.039	-1.125	2.520
H6	3.788	0.142	-3.250
H7	-1.841	-1.219	0.578
C8	-1.234	0.837	0.455
O9	-1.912	-0.460	3.599
C10	-1.904	-0.325	1.204
C11	-1.302	-0.631	2.560
C12	-3.344	0.154	1.289
H13	4.508	-0.492	-1.776
H14	1.084	-1.334	-2.946
H15	-3.491	0.796	2.155
C16	1.139	-0.683	-2.083
H17	-0.977	-0.715	-1.768
H18	3.370	1.030	-0.217
H19	0.437	-1.260	3.395
C20	2.419	0.641	-0.558
O21	-3.557	0.913	0.085
H22	3.575	-1.555	-2.834
O23	-2.303	2.002	-1.414
C24	0.017	0.504	-0.301
C25	1.253	0.991	0.115
C26	-2.379	1.337	-0.426
C27	2.381	-0.199	-1.668
H28	-1.028	1.644	1.166
H29	-4.073	-0.649	1.306

Bonds of each atom but hydrogen, with their lengths:
C1: H6 1.090, H13 1.088, H22 1.090, C27 1.502
C3: C16 1.387, H17 1.083, C24 1.396
N5: H2 1.005, C11 1.357, H19 1.005
C8: C10 1.536, C24 1.499, C26 1.529, H28 1.095
O9: C11 1.217
C10: H7 1.093, C8 1.536, C11 1.515, C12 1.520
C11: N5 1.357, O9 1.217, C10 1.515
C12: C10 1.520, H15 1.088, O21 1.439, H29 1.085
C16: C3 1.387, H14 1.082, C27 1.396
C20: H18 1.083, C25 1.391, C27 1.393
O21: C12 1.439, C26 1.352
O23: C26 1.193
C24: C3 1.396, C8 1.499, C25 1.392
C25: H4 1.083, C20 1.391, C24 1.392
C26: C8 1.529, O21 1.352, O23 1.193
C27: C1 1.502, C16 1.396, C20 1.393

Double bonds: O9=C11, O23=C26
Aromatic bonds: C3:C16, C3:C24, C16:C27, C20:C25, C20:C27, C24:C25

SMILES: Cc1ccc([C@H]2C(=O)OC[C@@H]2C(N)=O)cc1

Atoms in the order of the SMILES: C1, C27, C16, C3, C24, C8, C26, O23, O21, C12, C10, C11, N5, O9, C25, C20

atom	x (Å)	y (Å)	z (Å)
H1	1.178	-2.862	3.870
H2	-0.313	2.033	-0.866
H3	-0.978	-0.699	-1.042
H4	0.920	-0.088	-0.207
H5	0.483	0.712	-3.187
C6	-1.819	-0.013	-0.972
H7	0.281	3.528	-2.844
C8	2.029	-1.547	0.871
O9	0.594	0.941	-2.259
H10	-1.701	4.138	-4.128
H11	-2.809	1.235	0.522
N12	3.189	-3.236	2.171
H13	2.813	-1.585	0.126
H14	4.020	-2.984	1.665
H15	3.399	-3.467	3.128
C16	-0.522	1.734	-1.897
C17	-1.705	3.268	-3.488
C18	0.041	-1.407	2.782
C19	2.129	-2.342	2.015
O20	-1.711	1.012	-1.964
H21	-1.588	0.698	2.431
C22	-0.084	-0.628	1.628
C23	-1.974	0.551	0.406
H24	-2.725	-0.553	-1.244
C25	-1.253	0.258	1.497
H26	-2.608	2.678	-3.429
C27	0.944	-0.704	0.682
H28	-0.728	-1.350	3.543
C29	-0.624	2.935	-2.787
C30	1.117	-2.259	2.974

Bonds of each atom but hydrogen, with their lengths:
C6: H3 1.088, O20 1.431, C23 1.497, H24 1.089
C8: H13 1.082, C19 1.397, C27 1.387
O9: H5 0.962, C16 1.416
N12: H14 1.005, H15 1.007, C19 1.395
C16: H2 1.094, O9 1.416, O20 1.393, C29 1.498
C17: H10 1.080, H26 1.080, C29 1.331
C18: C22 1.398, H28 1.083, C30 1.386
C19: C8 1.397, N12 1.395, C30 1.397
O20: C6 1.431, C16 1.393
C22: C18 1.398, C25 1.473, C27 1.399
C23: C6 1.497, H11 1.086, C25 1.340
C25: H21 1.085, C22 1.473, C23 1.340
C27: H4 1.082, C8 1.387, C22 1.399
C29: H7 1.083, C16 1.498, C17 1.331
C30: H1 1.082, C18 1.386, C19 1.397

Double bonds: C17=C29, C23=C25
Aromatic bonds: C8:C19, C8:C27, C18:C22, C18:C30, C19:C30, C22:C27

C16 [C@H]: H2, O9, O20 anticlockwise seen from C29
C23=C25 Z: C6 and C22 on the same side

SMILES: C=C[C@H](O)OC/C=C\c1ccc(N)cc1

Atoms in the order of the SMILES: C17, C29, C16, O9, O20, C6, C23, C25, C22, C18, C30, C19, N12, C8, C27